## Reaction energies (computed, gas phase, 298.15 K, ±0.7 kcal/mol)

{"reaction": "CC(C)(C)CC(O)CC(=O)N=[N+]=[N-] + hydrogen, [H][H] -> CC(C)(C)CC(O)CC(N)=O + nitrogen, N#N", "type": "reduction of the azide with hydrogen", "heat_of_reaction_kcal_per_mol": -83.9, "delta_g_kcal_per_mol": -86.2}
{"reaction": "CC(C)(C)CC(O)CC(=O)N=[N+]=[N-] + methane, C -> CC(=O)N=[N+]=[N-] + CC(O)CC(C)(C)C", "type": "exchange of groups with methane", "heat_of_reaction_kcal_per_mol": 4.9, "delta_g_kcal_per_mol": 1.7}
{"reaction": "CC(C)(C)CC(O)CC(=O)N=[N+]=[N-] + chlorine, ClCl -> CC(C)(C)CC(O)(Cl)CC(=O)N=[N+]=[N-] + hydrogen chloride, Cl", "type": "chlorination of a saturated carbon", "heat_of_reaction_kcal_per_mol": -32.3, "delta_g_kcal_per_mol": -30.8}
{"reaction": "CC(C)(C)CC(O)CC(=O)N=[N+]=[N-] -> CC(C)(C)C=CCC(=O)N=[N+]=[N-] + water, O", "type": "loss of water", "heat_of_reaction_kcal_per_mol": 11.3, "delta_g_kcal_per_mol": -0.7}